Calculated reaction enthalpies from bond strengths (gas phase, 298.15 K, bond dissociation enthalpies in kcal/mol, machine-learned potential, ±0.5 kcal/mol)

O=P(O)(O)Oc1ccc(Cl)cc1 + chloromethane, CCl → methyl phosphate, COP(=O)(O)O + Clc1ccc(Cl)cc1; broken O-C in O=P(O)(O)Oc1ccc(Cl)cc1 106.6, C-Cl in chloromethane, CCl 83.6; formed O-C in methyl phosphate, COP(=O)(O)O 91.2, C-Cl in Clc1ccc(Cl)cc1 96.9; ΔH 190.2 - 188.1 = 2.1 kcal/mol

C=CC1CN1 + hydrogen chloride, Cl → C=CC1NC1Cl + hydrogen, [H][H]; broken C-H in C=CC1CN1 104.8, Cl-H in hydrogen chloride, Cl 103.0; formed C-Cl in C=CC1NC1Cl 89.6, H-H in hydrogen, [H][H] 104.1; ΔH 207.8 - 193.7 = 14.1 kcal/mol